Bonds broken and formed, calculated (gas phase, 298.15 K, bond dissociation enthalpies in kJ/mol, from a machine-learned potential, ±2 kJ/mol)

CSCC=CC(=O)O + C -> CSCC=CC(C)=O + O: ΔH 43 kJ/mol
  broken: C-O in CSCC=CC(=O)O 454, C-H in C 438
  formed: C-C in CSCC=CC(C)=O 353, O-H in O 496

CSCC=CC(F)(F)F + [H][H] -> C=CCSC + FC(F)F: ΔH -17 kJ/mol
  broken: C-C in CSCC=CC(F)(F)F 460, H-H in [H][H] 435
  formed: C-H in C=CCSC 466, C-H in FC(F)F 446

CSCC=CC1CC1 + C -> CC + SCC=CC1CC1: ΔH 8 kJ/mol
  broken: C-S in CSCC=CC1CC1 309, C-H in C 438
  formed: C-C in CC 377, S-H in SCC=CC1CC1 362

CSCC=CCN + ClCl -> CSCCl + NCC=CCl: ΔH -79 kJ/mol
  broken: C-C in CSCC=CCN 395, Cl-Cl in ClCl 242
  formed: C-Cl in CSCCl 318, C-Cl in NCC=CCl 398

CSCC=CF + C -> CSC + CC=CF: ΔH 15 kJ/mol
  broken: S-C in CSCC=CF 247, C-H in C 438
  formed: S-C in CSC 304, C-H in CC=CF 366